## Electron affinities of radicals, computed (isolated molecules, 298.15 K, ±2 kJ/mol)

{"radical": "C=C(C)C=C([O])CF", "anion": "C=C(C)C=C([O-])CF", "electron_affinity_kj_per_mol": 200.1}
{"radical": "[O]C(=O)c1cncc(C(=O)O)c1", "anion": "O=C([O-])c1cncc(C(=O)O)c1", "electron_affinity_kj_per_mol": 394.0}
{"radical": "O=C1[CH]C(C(F)(F)F)CN1c1ccccc1", "anion": "O=C1[CH-]C(C(F)(F)F)CN1c1ccccc1", "electron_affinity_kj_per_mol": 224.3}
{"radical": "[NH]C(=O)c1csc(F)n1", "anion": "[NH-]C(=O)c1csc(F)n1", "electron_affinity_kj_per_mol": 310.7}
{"radical": "C=C[CH]C(=O)NCCl", "anion": "C=C[CH-]C(=O)NCCl", "electron_affinity_kj_per_mol": 182.5}
{"radical": "C=CCC(=O)[N]CCl", "anion": "C=CCC(=O)[N-]CCl", "electron_affinity_kj_per_mol": 326.0}
{"radical": "COc1nc(F)sc1[O]", "anion": "COc1nc(F)sc1[O-]", "electron_affinity_kj_per_mol": 200.7}